Vibrations, computed (isolated molecules, harmonic):

OC[C@H]1CN(Cc2ccccc2)CCO1, C12H17NO2

Frequencies (harmonic, cm-1): 29, 39, 60, 108, 141, 163, 202, 232, 256, 302, 344, 374, 411, 414, 429, 457, 494, 511, 525, 625, 628, 643, 711, 755, 824, 836, 854, 863, 911, 929, 961, 990, 990, 1007, 1015, 1019, 1049, 1076, 1093, 1100, 1106, 1116, 1148, 1164, 1172, 1174, 1196, 1200, 1233, 1237, 1246, 1278, 1288, 1314, 1327, 1341, 1359, 1370, 1388, 1392, 1405, 1422, 1436, 1455, 1485, 1486, 1495, 1500, 1504, 1510, 1533, 1634, 1655, 2924, 2931, 2935, 3003, 3015, 3018, 3050, 3069, 3087, 3104, 3116, 3172, 3180, 3189, 3197, 3207, 3814
Zero-point energy: 7.560 eV
Entropy at 298.15 K (vibrations below 60 cm^-1 counted as 60): 482.6 J/(mol K)
Rotational constants (GHz): 1.900, 0.246, 0.242

C=C(C)[C@H]1CC[C@H](c2ccco2)C1=O, C12H14O2

Frequencies (harmonic, cm-1): 23, 43, 56, 79, 134, 178, 191, 220, 271, 294, 332, 393, 412, 461, 512, 549, 564, 608, 655, 673, 736, 742, 757, 817, 823, 877, 888, 900, 904, 912, 934, 952, 979, 996, 1025, 1031, 1041, 1074, 1098, 1122, 1142, 1168, 1179, 1183, 1230, 1258, 1271, 1276, 1297, 1308, 1327, 1360, 1388, 1415, 1421, 1452, 1485, 1501, 1508, 1512, 1552, 1648, 1701, 1802, 2973, 3032, 3047, 3053, 3064, 3104, 3117, 3124, 3136, 3154, 3240, 3259, 3270, 3294
Zero-point energy: 6.355 eV
Entropy at 298.15 K (vibrations below 60 cm^-1 counted as 60): 472.9 J/(mol K)
Rotational constants (GHz): 1.660, 0.394, 0.361